Isomers (calculated, gas phase, 298.15 K)

C18H18N2S (±0.9 kcal/mol)

| isomer | relative enthalpy (kcal/mol) |
| --- | --- |
| Cc1nc2c(s1)N([C@H](C)c1ccc3ccccc3c1)CC2 | 6.7 |
| Nc1ccc(CCCc2nc3ccc4c(c3s2)CC4)cc1 | 11.9 |
| CCc1ccnc2c(CN)ccc(Sc3ccccc3)c12 | 5.1 |
| c1ccc2c(CC[C@H]3CSc4c[nH]cc4C3)nccc2c1 | 1.3 |
| CC(C)(C)c1ccc2c(Sc3ccccn3)ccnc2c1 | 0.0 |

C17H22BNO4 (±0.3 kcal/mol)

| isomer | relative enthalpy (kcal/mol) |
| --- | --- |
| OB(O)[C@H](Cc1ccccc1)Cn1cccc1CO[C@H]1CCO1 | 0.0 |
| OB(O)[C@H](Cc1ccccc1)Cn1cccc1CO[C@@H]1CCO1 | 0.0 |

C10H9ClOS (±0.2 kcal/mol)

| isomer | relative enthalpy (kcal/mol) |
| --- | --- |
| C[S@](=O)[C@@H]1C=C1c1ccc(Cl)cc1 | 0.0 |
| C[S@](=O)[C@H]1C=C1c1ccc(Cl)cc1 | 0.7 |

C2H2N2O5 (±0.19 kcal/mol)

| isomer | relative enthalpy (kcal/mol) |
| --- | --- |
| O=[N+]([O-])/C=C/O[N+](=O)[O-] | 0.0 |
| O=[N+]([O-])/C=C\O[N+](=O)[O-] | 2.9 |

C8H9NO (±0.2 kcal/mol)

| isomer | relative enthalpy (kcal/mol) |
| --- | --- |
| C/C(=C/O)c1ccncc1 | 0.0 |
| C/C(=C\O)c1ccncc1 | 0.2 |

C9H13NO3 (±0.2 kcal/mol)

| isomer | relative enthalpy (kcal/mol) |
| --- | --- |
| C=C/C=C(/C(=O)C(C)(C)C)[N+](=O)[O-] | 1.7 |
| C=C/C=C(\C(=O)C(C)(C)C)[N+](=O)[O-] | 0.0 |

C7H8OS (±0.19 kcal/mol)

| isomer | relative enthalpy (kcal/mol) |
| --- | --- |
| CO/C=C\c1cccs1 | 0.0 |
| CO/C=C/c1cccs1 | 0.1 |

C9H10N4O2 (±0.2 kcal/mol)

| isomer | relative enthalpy (kcal/mol) |
| --- | --- |
| CC(C)c1nc(O/C=N/O)cnc1C#N | 1.7 |
| CC(C)c1nc(O/C=N\O)cnc1C#N | 0.0 |